# Proton affinities of CP(C)COO (computed, isolated molecules, 298.15 K, ±0.4 kcal/mol)

ion formed: atom | proton affinity (kcal/mol)
C[PH+](C)COO: P | 224.3
CP(C)C[OH+]O: O | 182.8